Bond lengths and angles of CC(=O)CC(=O)/C=C(\O)N(C)C, calculated (isolated molecules, atoms numbered as in the SMILES, hydrogens last):

bond,length (Å)
C1-C2,1.503
C2=O3,1.210
C2-C4,1.523
C4-C5,1.515
C5=O6,1.261
C5-C7,1.406
C7=C8,1.402
C8-O9,1.313
C8-N10,1.338
N10-C11,1.451
N10-C12,1.450
C1-H13,1.091
C1-H14,1.085
C1-H15,1.089
C4-H16,1.089
C4-H17,1.087
C7-H18,1.075
O9-H19,1.028
C11-H20,1.089
C11-H21,1.082
C11-H22,1.091
C12-H23,1.086
C12-H24,1.090
C12-H25,1.089

angle,value (degrees)
C1-C2-O3,122.9
C1-C2-C4,116.3
O3-C2-C4,120.8
C2-C4-C5,109.1
C4-C5-O6,118.1
C4-C5-C7,118.3
O6-C5-C7,123.6
C5-C7-C8,118.5
C7-C8-O9,120.1
C7-C8-N10,123.4
O9-C8-N10,116.5
C8-N10-C11,122.0
C8-N10-C12,119.9
C11-N10-C12,117.9